Relaxed molecules, calculated positions (Å). Atoms in the order of the SMILES, hydrogens last

18
C5H9FO2S
O 0.135 -0.510 -2.281
C -0.205 -1.651 -1.520
C 0.602 -1.785 -0.235
C 0.117 -0.899 0.887
O 0.134 0.460 0.399
C -0.242 1.429 1.214
S -0.674 1.290 2.775
C -0.175 2.769 0.522
F -0.177 2.632 -0.849
H 0.024 0.268 -1.728
H -0.003 -2.503 -2.165
H -1.277 -1.662 -1.286
H 1.650 -1.579 -0.452
H 0.538 -2.814 0.127
H -0.908 -1.131 1.179
H 0.746 -0.956 1.774
H -1.029 3.371 0.820
H 0.746 3.271 0.818

Bonds of each atom but hydrogen, with their lengths:
O1: C2 1.413, H10 0.961
C2: O1 1.413, C3 1.523, H11 1.088, H12 1.097
C3: C2 1.523, C4 1.510, H13 1.090, H14 1.093
C4: C3 1.510, O5 1.444, H15 1.091, H16 1.089
O5: C4 1.444, C6 1.321
C6: O5 1.321, S7 1.626, C8 1.510
S7: C6 1.626
C8: C6 1.510, F9 1.378, H17 1.087, H18 1.090
F9: C8 1.378

Double bond: C6=S7

SMILES: OCCCOC(=S)CF

---

26
C8H15NO2
C -0.054 2.171 -1.219
C 0.452 1.015 -1.658
C -0.234 0.172 -2.691
C 1.746 0.462 -1.111
C 1.413 -0.680 -0.166
O 1.395 -1.830 -0.549
C 1.055 -0.298 1.250
C 0.024 -1.220 1.896
O -0.155 -0.859 3.252
C -1.318 -1.170 1.177
N -1.903 0.163 1.353
H -0.988 2.554 -1.606
H 0.466 2.771 -0.483
H -0.379 -0.847 -2.329
H -1.199 0.594 -2.966
H 0.383 0.099 -3.586
H 2.290 1.240 -0.576
H 2.362 0.066 -1.918
H 1.975 -0.335 1.840
H 0.707 0.736 1.284
H 0.401 -2.242 1.878
H -0.789 -0.131 3.229
H -1.976 -1.894 1.657
H -1.197 -1.466 0.133
H -1.567 0.800 0.642
H -2.908 0.128 1.266

Bonds of each atom but hydrogen, with their lengths:
C1: C2 1.336, H12 1.081, H13 1.083
C2: C1 1.336, C3 1.499, C4 1.510
C3: C2 1.499, H14 1.091, H15 1.089, H16 1.090
C4: C2 1.510, C5 1.519, H17 1.090, H18 1.090
C5: C4 1.519, O6 1.212, C7 1.510
O6: C5 1.212
C7: C5 1.510, C8 1.527, H19 1.094, H20 1.092
C8: C7 1.527, O9 1.415, C10 1.523, H21 1.089
O9: C8 1.415, H22 0.966
C10: C8 1.523, N11 1.466, H23 1.090, H24 1.092
N11: C10 1.466, H25 1.012, H26 1.009

Double bonds: C1=C2, C5=O6

SMILES: C=C(C)CC(=O)C[C@@H](O)CN

---

26
C13H11ClO
C -4.151 1.867 -3.372
C -3.255 1.589 -2.614
C -2.185 1.187 -1.754
C -1.758 1.947 -0.739
C -1.577 -0.152 -2.094
O -0.586 -0.555 -1.168
C -1.076 -1.073 -0.010
C -0.339 -1.259 1.091
C 1.063 -0.925 1.330
C 1.929 -0.429 0.345
C 3.250 -0.127 0.645
C 3.724 -0.318 1.936
Cl 5.374 0.055 2.305
C 2.892 -0.810 2.933
C 1.574 -1.110 2.621
H -4.944 2.135 -4.027
H -0.946 1.618 -0.108
H -2.220 2.900 -0.535
H -1.086 -0.097 -3.064
H -2.366 -0.907 -2.158
H -2.125 -1.348 -0.032
H -0.870 -1.708 1.920
H 1.569 -0.284 -0.660
H 3.912 0.255 -0.118
H 3.274 -0.955 3.932
H 0.925 -1.496 3.395

Bonds of each atom but hydrogen, with their lengths:
C1: C2 1.206, H16 1.063
C2: C1 1.206, C3 1.430
C3: C2 1.430, C4 1.338, C5 1.509
C4: C3 1.338, H17 1.080, H18 1.079
C5: C3 1.509, O6 1.415, H19 1.089, H20 1.094
O6: C5 1.415, C7 1.360
C7: O6 1.360, C8 1.338, H21 1.085
C8: C7 1.338, C9 1.461, H22 1.082
C9: C8 1.461, C10 1.402, C15 1.401
C10: C9 1.402, C11 1.388, H23 1.077
C11: C10 1.388, C12 1.388, H24 1.080
C12: C11 1.388, Cl13 1.731, C14 1.389
Cl13: C12 1.731
C14: C12 1.389, C15 1.387, H25 1.079
C15: C9 1.401, C14 1.387, H26 1.081

Double bonds: C3=C4, C7=C8
Triple bond: C1#C2
Aromatic bonds: C9:C10, C9:C15, C10:C11, C11:C12, C12:C14, C14:C15

SMILES: C#CC(=C)CO/C=C\c1ccc(Cl)cc1

---

18
C5H8O5
C 1.774 -1.724 -2.042
O 0.449 -1.220 -1.824
C 0.378 -0.214 -0.945
O 1.333 0.256 -0.380
C -1.040 0.257 -0.764
C -1.136 1.291 0.341
C -0.773 0.693 1.669
O -0.845 -0.473 1.975
O -0.374 1.640 2.531
O -0.091 1.063 3.817
H 2.415 -0.941 -2.436
H 2.192 -2.091 -1.109
H 1.664 -2.529 -2.759
H -1.666 -0.606 -0.550
H -1.383 0.677 -1.710
H -0.489 2.145 0.153
H -2.160 1.660 0.424
H -0.249 0.116 3.617

Bonds of each atom but hydrogen, with their lengths:
C1: O2 1.434, H11 1.086, H12 1.086, H13 1.084
O2: C1 1.434, C3 1.338
C3: O2 1.338, O4 1.205, C5 1.505
O4: C3 1.205
C5: C3 1.505, C6 1.516, H14 1.087, H15 1.090
C6: C5 1.516, C7 1.501, H16 1.088, H17 1.092
C7: C6 1.501, O8 1.208, O9 1.341
O8: C7 1.208
O9: C7 1.341, O10 1.438
O10: O9 1.438, H18 0.981

Double bonds: C3=O4, C7=O8

SMILES: COC(=O)CCC(=O)OO

---

18
C6H10FN
N -2.237 0.209 -0.859
C -1.737 -0.976 -0.216
C -1.482 -0.885 1.252
C -0.312 -0.948 0.292
C 0.523 0.244 0.098
C 1.844 0.208 -0.091
C 2.655 1.435 -0.303
F 3.603 1.571 0.712
H -3.239 0.276 -0.748
H -2.041 0.189 -1.851
H -2.068 -1.941 -0.586
H -1.670 0.074 1.708
H -1.675 -1.748 1.870
H 0.214 -1.892 0.246
H 0.010 1.199 0.107
H 2.374 -0.738 -0.102
H 2.026 2.324 -0.290
H 3.211 1.399 -1.240

Bonds of each atom but hydrogen, with their lengths:
N1: C2 1.438, H9 1.010, H10 1.011
C2: N1 1.438, C3 1.493, C4 1.513, H11 1.085
C3: C2 1.493, C4 1.515, H12 1.078, H13 1.079
C4: C2 1.513, C3 1.515, C5 1.468, H14 1.082
C5: C4 1.468, C6 1.335, H15 1.084
C6: C5 1.335, C7 1.486, H16 1.084
C7: C6 1.486, F8 1.396, H17 1.089, H18 1.090
F8: C7 1.396

Double bond: C5=C6

SMILES: N[C@@H]1C[C@@H]1/C=C/CF

---

32
C13H16O3
C -0.320 3.924 -0.320
O 0.699 3.058 -0.766
C 0.303 1.708 -0.680
C 1.451 0.857 -1.186
C 1.735 1.131 -2.657
O 0.843 0.267 -3.388
C 0.461 -0.776 -2.614
O -0.252 -1.644 -3.022
C 1.096 -0.638 -1.235
C 0.294 -1.169 -0.080
C -1.092 -1.298 -0.119
C -1.793 -1.711 1.009
C -1.137 -2.007 2.202
C -1.897 -2.477 3.409
C 0.252 -1.885 2.234
C 0.956 -1.475 1.109
H -0.585 3.719 0.721
H -1.219 3.823 -0.936
H 0.059 4.939 -0.401
H 0.060 1.445 0.355
H -0.600 1.537 -1.285
H 2.329 1.050 -0.572
H 2.759 0.873 -2.928
H 1.523 2.153 -2.949
H 2.035 -1.199 -1.298
H -1.628 -1.092 -1.034
H -2.870 -1.805 0.958
H -2.922 -2.109 3.396
H -1.937 -3.567 3.442
H -1.423 -2.138 4.329
H 0.787 -2.111 3.147
H 2.034 -1.386 1.158

Bonds of each atom but hydrogen, with their lengths:
C1: O2 1.410, H17 1.094, H18 1.094, H19 1.086
O2: C1 1.410, C3 1.410
C3: O2 1.410, C4 1.516, H20 1.095, H21 1.100
C4: C3 1.516, C5 1.523, C9 1.537, H22 1.089
C5: C4 1.523, O6 1.441, H23 1.090, H24 1.084
O6: C5 1.441, C7 1.354
C7: O6 1.354, O8 1.195, C9 1.524
O8: C7 1.195
C9: C4 1.537, C7 1.524, C10 1.503, H25 1.096
C10: C9 1.503, C11 1.393, C16 1.395
C11: C10 1.393, C12 1.391, H26 1.080
C12: C11 1.391, C13 1.393, H27 1.082
C13: C12 1.393, C14 1.502, C15 1.395
C14: C13 1.502, H28 1.089, H29 1.091, H30 1.089
C15: C13 1.395, C16 1.389, H31 1.082
C16: C10 1.395, C15 1.389, H32 1.083

Double bond: C7=O8
Aromatic bonds: C10:C11, C10:C16, C11:C12, C12:C13, C13:C15, C15:C16

SMILES: COC[C@@H]1COC(=O)[C@@H]1c1ccc(C)cc1

---

23
C5H13O4P
C 0.705 -2.559 -1.128
O -0.099 -1.397 -0.876
P 0.475 -0.276 0.071
O 1.085 -0.748 1.324
O 1.496 0.474 -0.883
C 2.519 1.283 -0.287
C -0.936 0.802 0.317
C -1.762 1.008 -0.949
C -1.792 0.264 1.473
O -1.137 0.321 2.717
H 1.031 -2.997 -0.188
H 0.075 -3.254 -1.671
H 1.568 -2.288 -1.732
H 2.081 2.156 0.196
H 3.076 0.704 0.444
H 3.167 1.603 -1.095
H -0.513 1.756 0.650
H -2.250 0.081 -1.244
H -1.144 1.341 -1.781
H -2.530 1.760 -0.771
H -2.121 -0.754 1.236
H -2.683 0.885 1.559
H -0.306 -0.164 2.619

Bonds of each atom but hydrogen, with their lengths:
C1: O2 1.435, H11 1.087, H12 1.084, H13 1.088
O2: C1 1.435, P3 1.576
P3: O2 1.576, O4 1.471, O5 1.586, C7 1.793
O4: P3 1.471
O5: P3 1.586, C6 1.434
C6: O5 1.434, H14 1.090, H15 1.086, H16 1.084
C7: P3 1.793, C8 1.526, C9 1.536, H17 1.095
C8: C7 1.526, H18 1.088, H19 1.089, H20 1.090
C9: C7 1.536, O10 1.407, H21 1.096, H22 1.089
O10: C9 1.407, H23 0.967

Double bond: P3=O4

SMILES: COP(=O)(OC)[C@@H](C)CO

---

30
C11H13BO5
C -3.695 1.596 4.030
O -3.211 2.323 2.913
C -2.375 1.679 2.070
C -1.948 0.364 2.238
C -1.089 -0.199 1.299
C -0.648 0.531 0.198
C 0.284 -0.030 -0.806
O 0.823 0.717 -1.622
C 0.543 -1.481 -0.803
C 1.703 -2.038 -1.183
C 2.954 -1.374 -1.668
O 4.069 -2.169 -1.269
B 2.902 -1.147 -3.248
O 2.052 -0.288 -3.839
O 3.792 -1.880 -3.980
C -1.079 1.856 0.051
C -1.935 2.424 0.969
H -4.262 0.721 3.712
H -4.346 2.276 4.568
H -2.876 1.284 4.680
H -2.266 -0.223 3.085
H -0.750 -1.213 1.451
H -0.245 -2.125 -0.438
H 1.792 -3.117 -1.118
H 3.039 -0.387 -1.200
H 4.529 -2.438 -2.068
H 1.518 0.170 -3.165
H 3.733 -1.691 -4.918
H -0.729 2.422 -0.799
H -2.282 3.442 0.864

Bonds of each atom but hydrogen, with their lengths:
C1: O2 1.418, H18 1.090, H19 1.084, H20 1.091
O2: C1 1.418, C3 1.351
C3: O2 1.351, C4 1.393, C17 1.400
C4: C3 1.393, C5 1.392, H21 1.078
C5: C4 1.392, C6 1.393, H22 1.080
C6: C5 1.393, C7 1.480, C16 1.401
C7: C6 1.480, O8 1.231, C9 1.474
O8: C7 1.231
C9: C7 1.474, C10 1.342, H23 1.081
C10: C9 1.342, C11 1.497, H24 1.085
C11: C10 1.497, O12 1.426, B13 1.597, H25 1.096
O12: C11 1.426, H26 0.960
B13: C11 1.597, O14 1.345, O15 1.366
O14: B13 1.345, H27 0.974
O15: B13 1.366, H28 0.959
C16: C6 1.401, C17 1.378, H29 1.080
C17: C3 1.400, C16 1.378, H30 1.081

Double bonds: C7=O8, C9=C10
Aromatic bonds: C3:C4, C3:C17, C4:C5, C5:C6, C6:C16, C16:C17

SMILES: COc1ccc(C(=O)/C=C\[C@@H](O)B(O)O)cc1